Electron affinities of radicals (computed, isolated molecules, 298.15 K, ±0.02 eV)

radical: anion | electron affinity (eV)
- [C]#CC(=CCl)C1CC1: [C-]#CC(=CCl)C1CC1 | 3.296
- [O]B(O)c1ccc(Cl)cc1: [O-]B(O)c1ccc(Cl)cc1 | 3.514